# Isomers (calculated, gas phase, 298.15 K)

## C13H13N7O (±0.3 kcal/mol)

isomer,ΔH relative to the lowest isomer listed (kcal/mol)
c1ccc(CCCc2nc(/N=N\c3cc[nH]n3)no2)nc1,4.5
c1ccc(CCCc2nc(/N=N/c3cc[nH]n3)no2)nc1,0.0

## C16H26N2O (±0.3 kcal/mol)

isomer,ΔH relative to the lowest isomer listed (kcal/mol)
C(=N/[C@H]1CCCC[C@H]2[C@H]3CCC[C@@H]3[C@H]21)/N1CCOC1,21.1
C(=N/[C@H]1CCCC[C@@H]2[C@@H]3CCC[C@H]3[C@@H]21)/N1CCOC1,20.9
C(=N/[C@H]1CCCC[C@@H]2[C@@H]3CCC[C@@H]3[C@H]21)/N1CCOC1,0.7
C(=N/[C@H]1CCCC[C@H]2[C@@H]3CCC[C@@H]3[C@@H]21)/N1CCOC1,0.0

## C8H12O3 (±0.5 kcal/mol)

isomer,ΔH relative to the lowest isomer listed (kcal/mol)
C=C[C@H](OC)OC/C=C/C=O,46.5
C=C[C@H](O)OC/C=C/C(C)=O,29.4
CC(=O)OCC(=O)CC1CC1,9.8
COC(=O)C1=CCC[C@H]1CO,0.0

## C15H11N5O3S (±1 kcal/mol)

isomer,ΔH relative to the lowest isomer listed (kcal/mol)
O=C(Oc1nnno1)[C@H]1Cc2cccc(/C=N/c3cnsc3)c2C1,80.9
O=C(NC(=O)c1nnon1)Nc1ccccc1Sc1ccccc1,55.0
O=C(Nc1cncc(N(C(=O)O)c2ccccc2)n1)c1cnsc1,2.4
O=C(O)/C(=C/c1nc(NC(=O)c2ncc[nH]2)cs1)c1ccccn1,0.0

## C6H8N2O (±0.4 kcal/mol)

isomer,ΔH relative to the lowest isomer listed (kcal/mol)
C#C/C=N/CNC(C)=O,22.3
CC(=O)CC/N=C/C#N,0.0

## C17H25NO (±0.3 kcal/mol)

isomer,ΔH relative to the lowest isomer listed (kcal/mol)
CNc1cccc(CCC[C@H]2CCC[C@H]2C(C)=O)c1,2.9
CNc1cccc(CCC[C@H]2CCC[C@@H]2C(C)=O)c1,0.0

## C6H10O2 (±0.18 kcal/mol)

isomer,ΔH relative to the lowest isomer listed (kcal/mol)
C=C(C)/C=C\OCO,1.3
C=C(C)/C=C/OCO,0.0

## C5H10O3S (±0.4 kcal/mol)

isomer,ΔH relative to the lowest isomer listed (kcal/mol)
C=CCOCS(C)(=O)=O,43.2
CS(=O)(=O)OCC1CC1,33.5
C=CCCOS(C)(=O)=O,28.3
C=C(C)COS(C)(=O)=O,25.6
O=S(=O)(O)CC1CCC1,23.5
COCCSCC(=O)O,12.1
CC(=O)CCS(C)(=O)=O,11.7
COC(=O)CSCCO,10.0
COCSCCC(=O)O,8.9
CC(=O)OCSCCO,7.6
CSCOCCC(=O)O,6.6
O=C(O)CCSCCO,0.0